# Conformers, computed (isolated molecules, atoms numbered as in the SMILES, hydrogens last, from a machine-learned potential, ±0.1 kcal/mol)

## COCc1cccc(/C=C\C(C)(C)C)c1

conformer: shape | energy above the lowest (kcal/mol)
1: C1-O2-C3-C4 69°; O2-C3-C4-C5 -136°; C7-C8-C9-C10 113°; C9-C10-C11-C12 -151° | 0.00
2: C1-O2-C3-C4 68°; O2-C3-C4-C5 -132°; C7-C8-C9-C10 82°; C9-C10-C11-C12 20° | 0.32
3: C1-O2-C3-C4 -68°; O2-C3-C4-C5 -48°; C7-C8-C9-C10 -75°; C9-C10-C11-C12 -148° | 0.49
4: C1-O2-C3-C4 -68°; O2-C3-C4-C5 -46°; C7-C8-C9-C10 90°; C9-C10-C11-C12 3° | 0.49
5: C1-O2-C3-C4 68°; O2-C3-C4-C5 -129°; C7-C8-C9-C10 -77°; C9-C10-C11-C12 100° | 0.59

## C#CCC(=C)C1CC1

1: C2-C3-C4-C5 121°; C3-C4-C6-C7 -157° | 0.00
2: C2-C3-C4-C5 120°; C3-C4-C6-C7 95° | 0.39

## CN(/C=C/C=O)CF

1: C1-N2-C3-C4 7°; C3-C4-C5-O6 180°; C1-N2-C7-F8 73° | 0.00
2: C1-N2-C3-C4 6°; C3-C4-C5-O6 -3°; C1-N2-C7-F8 72° | 1.20
3: C1-N2-C3-C4 -157°; C3-C4-C5-O6 180°; C1-N2-C7-F8 78° | 1.98
4: C1-N2-C3-C4 -158°; C3-C4-C5-O6 4°; C1-N2-C7-F8 80° | 3.03